Relaxed molecules: calculated positions (Å); atoms in the order of the SMILES, hydrogens last

# CCc1ccnc([SiH3])n1

C1: at (-1.243, 2.350, 0.686)
C2: at (-1.754, 0.911, 0.675)
C3: at (-0.623, -0.060, 0.517)
C4: at (-0.172, -0.859, 1.562)
C5: at (0.903, -1.696, 1.309)
N6: at (1.502, -1.750, 0.120)
C7: at (1.006, -0.943, -0.832)
Si8: at (1.806, -1.042, -2.536)
N9: at (-0.030, -0.103, -0.682)
H10: at (-0.586, 2.522, 1.538)
H11: at (-0.681, 2.552, -0.224)
H12: at (-2.071, 3.054, 0.747)
H13: at (-2.437, 0.773, -0.164)
H14: at (-2.298, 0.692, 1.593)
H15: at (-0.643, -0.829, 2.534)
H16: at (1.298, -2.347, 2.079)
H17: at (1.135, -2.100, -3.315)
H18: at (1.650, 0.248, -3.228)
H19: at (3.232, -1.376, -2.382)

# Nc1ccc(CCCOc2ccccc2)cc1

N1: at (2.546, -0.068, 4.114)
C2: at (2.186, 0.507, 2.889)
C3: at (0.850, 0.558, 2.491)
C4: at (0.503, 1.080, 1.252)
C5: at (1.469, 1.563, 0.370)
C6: at (1.092, 2.083, -0.990)
C7: at (1.224, 1.023, -2.089)
C8: at (0.387, -0.208, -1.827)
O9: at (-0.967, 0.211, -1.726)
C10: at (-1.897, -0.738, -1.436)
C11: at (-3.213, -0.282, -1.330)
C12: at (-4.234, -1.173, -1.045)
C13: at (-3.960, -2.527, -0.859)
C14: at (-2.650, -2.972, -0.963)
C15: at (-1.611, -2.088, -1.250)
C16: at (2.802, 1.502, 0.775)
C17: at (3.162, 0.985, 2.012)
H18: at (1.824, -0.018, 4.812)
H19: at (3.420, 0.271, 4.480)
H20: at (0.081, 0.183, 3.156)
H21: at (-0.540, 1.106, 0.960)
H22: at (0.064, 2.442, -0.971)
H23: at (1.728, 2.932, -1.248)
H24: at (2.266, 0.705, -2.172)
H25: at (0.936, 1.455, -3.049)
H26: at (0.695, -0.689, -0.895)
H27: at (0.491, -0.928, -2.644)
H28: at (-3.408, 0.770, -1.481)
H29: at (-5.250, -0.811, -0.968)
H30: at (-4.757, -3.221, -0.640)
H31: at (-2.422, -4.019, -0.821)
H32: at (-0.600, -2.459, -1.324)
H33: at (3.576, 1.873, 0.113)
H34: at (4.204, 0.950, 2.302)

# C[S@](=O)/N=C/C=C\CCl

C1: at (2.767, -1.891, -0.780)
S2: at (2.021, -0.474, -1.584)
O3: at (2.462, 0.714, -0.829)
N4: at (0.438, -0.925, -1.137)
C5: at (-0.182, -0.044, -0.441)
C6: at (-1.555, -0.286, -0.032)
C7: at (-2.283, 0.535, 0.741)
C8: at (-1.828, 1.825, 1.326)
Cl9: at (-2.847, 3.160, 0.701)
H10: at (2.554, -1.821, 0.284)
H11: at (3.836, -1.829, -0.963)
H12: at (2.351, -2.800, -1.207)
H13: at (0.324, 0.878, -0.155)
H14: at (-1.995, -1.207, -0.391)
H15: at (-3.303, 0.258, 0.973)
H16: at (-1.957, 1.831, 2.405)
H17: at (-0.800, 2.074, 1.088)

# C=C[C@H](Cl)C[C@@H](C=C)c1ccc(C#N)cc1

C1: at (-1.468, -1.133, -2.687)
C2: at (-2.179, -1.206, -1.564)
C3: at (-1.607, -1.664, -0.265)
Cl4: at (-2.481, -3.152, 0.260)
C5: at (-1.729, -0.628, 0.841)
C6: at (-0.932, 0.652, 0.542)
C7: at (-1.104, 1.637, 1.665)
C8: at (-1.694, 2.822, 1.531)
C9: at (0.536, 0.365, 0.308)
C10: at (1.159, 0.801, -0.860)
C11: at (2.507, 0.557, -1.086)
C12: at (3.252, -0.136, -0.132)
C13: at (4.644, -0.396, -0.359)
N14: at (5.769, -0.604, -0.543)
C15: at (2.642, -0.578, 1.043)
C16: at (1.296, -0.326, 1.256)
H17: at (-0.427, -1.427, -2.711)
H18: at (-1.911, -0.783, -3.609)
H19: at (-3.224, -0.918, -1.548)
H20: at (-0.571, -1.968, -0.399)
H21: at (-1.390, -1.071, 1.779)
H22: at (-2.780, -0.367, 0.975)
H23: at (-1.332, 1.102, -0.369)
H24: at (-0.717, 1.335, 2.633)
H25: at (-1.800, 3.496, 2.369)
H26: at (-2.085, 3.149, 0.577)
H27: at (0.581, 1.335, -1.601)
H28: at (2.984, 0.897, -1.994)
H29: at (3.224, -1.115, 1.778)
H30: at (0.834, -0.675, 2.170)

# C=CC(=O)CCC(=O)C(=O)O

C1: at (0.199, -1.959, 2.775)
C2: at (1.029, -1.740, 1.753)
C3: at (0.648, -1.031, 0.511)
O4: at (1.474, -0.846, -0.361)
C5: at (-0.780, -0.548, 0.341)
C6: at (-0.954, 0.161, -0.986)
C7: at (-0.152, 1.424, -1.046)
O8: at (0.274, 2.018, -0.081)
C9: at (0.098, 2.032, -2.434)
O10: at (-0.349, 1.564, -3.442)
O11: at (0.840, 3.135, -2.386)
H12: at (0.532, -2.477, 3.662)
H13: at (-0.828, -1.626, 2.758)
H14: at (2.059, -2.072, 1.780)
H15: at (-1.452, -1.405, 0.408)
H16: at (-1.025, 0.116, 1.171)
H17: at (-1.999, 0.437, -1.150)
H18: at (-0.666, -0.466, -1.827)
H19: at (1.048, 3.282, -1.448)

# C=C/C=C(\C(=O)COC)c1ccco1

C1: at (3.830, -1.166, -0.336)
C2: at (2.758, -0.634, 0.270)
C3: at (1.415, -1.030, -0.092)
C4: at (0.254, -0.549, 0.412)
C5: at (0.247, 0.462, 1.518)
O6: at (1.022, 0.401, 2.450)
C7: at (-0.764, 1.602, 1.451)
O8: at (-1.145, 1.955, 0.147)
C9: at (-0.110, 2.629, -0.540)
C10: at (-1.017, -0.968, -0.153)
C11: at (-1.387, -1.445, -1.375)
C12: at (-2.791, -1.695, -1.302)
C13: at (-3.170, -1.349, -0.047)
O14: at (-2.104, -0.907, 0.669)
H15: at (4.832, -0.868, -0.068)
H16: at (3.720, -1.915, -1.110)
H17: at (2.886, 0.097, 1.055)
H18: at (1.341, -1.772, -0.881)
H19: at (-1.664, 1.279, 1.973)
H20: at (-0.325, 2.446, 1.990)
H21: at (-0.492, 2.882, -1.524)
H22: at (0.173, 3.546, -0.014)
H23: at (0.776, 1.998, -0.653)
H24: at (-0.743, -1.571, -2.226)
H25: at (-3.431, -2.070, -2.081)
H26: at (-4.112, -1.359, 0.468)